Conformers (calculated, gas phase, atoms numbered as in the SMILES, hydrogens last, machine-learned potential, ±0.4 kJ/mol)

C=C(C)N(CCl)C(=O)O

| conformer | shape | energy above the lowest (kJ/mol) |
| --- | --- | --- |
| 1 | C1-C2-N4-C5 27°; C2-N4-C5-Cl6 -89°; C2-N4-C7-O8 0°; N4-C7-O9-H17 -179° | 0.00 |
| 2 | C1-C2-N4-C5 32°; C2-N4-C5-Cl6 -90°; C2-N4-C7-O8 -179°; N4-C7-O9-H17 -180° | 2.21 |
| 3 | C1-C2-N4-C5 144°; C2-N4-C5-Cl6 -73°; C2-N4-C7-O8 -10°; N4-C7-O9-H17 179° | 7.77 |
| 4 | C1-C2-N4-C5 -131°; C2-N4-C5-Cl6 -88°; C2-N4-C7-O8 178°; N4-C7-O9-H17 0° | 16.89 |
| 5 | C1-C2-N4-C5 34°; C2-N4-C5-Cl6 -95°; C2-N4-C7-O8 -19°; N4-C7-O9-H17 -29° | 25.99 |

17
C=C(C)N(CCl)C(=O)O conformer 1, 0.00 kJ/mol
C -1.43 -0.37 -1.36
C -0.36 -0.62 -0.60
C 0.35 -1.94 -0.61
N 0.07 0.34 0.37
C -0.89 1.25 0.92
Cl -1.08 2.77 -0.03
C 1.41 0.56 0.57
O 2.31 0.00 -0.01
O 1.62 1.49 1.53
H -1.80 -1.15 -2.01
H -1.93 0.58 -1.38
H -0.25 -2.66 -1.15
H 0.51 -2.30 0.41
H 1.33 -1.86 -1.08
H -1.86 0.77 0.94
H -0.58 1.56 1.91
H 2.58 1.58 1.58

17
C=C(C)N(CCl)C(=O)O conformer 2, 2.21 kJ/mol
C 1.76 -0.27 0.83
C 0.51 -0.52 0.42
C -0.19 -1.81 0.73
N -0.16 0.41 -0.44
C 0.60 1.17 -1.37
Cl 1.19 2.74 -0.71
C -1.48 0.78 -0.33
O -2.03 1.55 -1.07
O -2.10 0.19 0.71
H 2.25 0.67 0.63
H 2.29 -1.02 1.39
H -0.93 -1.70 1.51
H 0.55 -2.54 1.05
H -0.70 -2.20 -0.16
H -0.02 1.43 -2.22
H 1.48 0.61 -1.66
H -3.01 0.52 0.68

17
C=C(C)N(CCl)C(=O)O conformer 3, 7.77 kJ/mol
C -1.62 1.13 -0.49
C -0.59 0.30 -0.65
C -0.35 -0.43 -1.94
N 0.38 0.04 0.37
C 0.90 -1.28 0.47
Cl -0.30 -2.45 1.14
C 0.60 0.94 1.40
O 0.16 2.06 1.47
O 1.42 0.42 2.34
H -2.29 1.28 -1.33
H -1.81 1.67 0.42
H 0.66 -0.28 -2.30
H -0.52 -1.50 -1.83
H -1.05 -0.06 -2.69
H 1.16 -1.66 -0.51
H 1.76 -1.31 1.13
H 1.51 1.13 2.99

17
C=C(C)N(CCl)C(=O)O conformer 4, 16.89 kJ/mol
C 0.26 1.93 -0.02
C 0.04 0.66 -0.39
C -0.39 0.27 -1.77
N 0.21 -0.39 0.55
C 0.99 -1.53 0.19
Cl 0.04 -2.83 -0.63
C -0.49 -0.50 1.76
O -0.34 -1.42 2.51
O -1.35 0.49 2.02
H 0.07 2.73 -0.72
H 0.63 2.18 0.96
H -1.33 -0.28 -1.73
H 0.34 -0.39 -2.23
H -0.51 1.15 -2.39
H 1.77 -1.24 -0.50
H 1.39 -1.99 1.08
H -1.34 1.14 1.31

C=C(C)N(Cl)C(=O)O

| conformer | shape | energy above the lowest (kJ/mol) |
| --- | --- | --- |
| 1 | C1-C2-N4-Cl5 0°; C2-N4-C6-O7 1°; N4-C6-O8-H14 180° | 0.00 |
| 2 | C1-C2-N4-Cl5 121°; C2-N4-C6-O7 175°; N4-C6-O8-H14 -178° | 1.84 |
| 3 | C1-C2-N4-Cl5 179°; C2-N4-C6-O7 -1°; N4-C6-O8-H14 180° | 5.23 |
| 4 | C1-C2-N4-Cl5 0°; C2-N4-C6-O7 179°; N4-C6-O8-H14 180° | 7.49 |
| 5 | C1-C2-N4-Cl5 0°; C2-N4-C6-O7 -2°; N4-C6-O8-H14 -1° | 12.53 |

14
C=C(C)N(Cl)C(=O)O conformer 1, 0.00 kJ/mol
C -0.86 0.42 -1.85
C -0.49 0.05 -0.62
C -1.41 -0.74 0.26
N 0.79 0.39 -0.11
Cl 1.81 1.29 -1.12
C 1.27 0.07 1.15
O 0.67 -0.57 1.97
O 2.51 0.55 1.35
H -0.23 0.98 -2.52
H -1.84 0.13 -2.19
H -1.63 -0.22 1.19
H -0.98 -1.70 0.53
H -2.33 -0.90 -0.29
H 2.73 0.26 2.25

14
C=C(C)N(Cl)C(=O)O conformer 2, 1.84 kJ/mol
C 1.11 1.02 0.67
C 0.35 -0.06 0.55
C -0.27 -0.81 1.68
N 0.07 -0.59 -0.75
Cl 0.57 -2.18 -1.05
C -0.49 0.07 -1.82
O -0.64 -0.40 -2.92
O -0.90 1.31 -1.46
H 1.27 1.46 1.64
H 1.53 1.51 -0.19
H 0.05 -1.85 1.69
H 0.01 -0.36 2.63
H -1.36 -0.80 1.59
H -1.30 1.66 -2.26

14
C=C(C)N(Cl)C(=O)O conformer 3, 5.23 kJ/mol
C 1.46 0.60 -0.61
C 0.44 0.45 0.24
C 0.39 1.23 1.52
N -0.66 -0.43 0.01
Cl -1.87 -0.51 1.20
C -0.81 -1.23 -1.10
O -0.03 -1.28 -2.02
O -1.93 -1.98 -1.04
H 2.24 1.29 -0.33
H 1.54 0.07 -1.54
H 0.37 0.57 2.39
H 1.27 1.85 1.58
H -0.50 1.86 1.57
H -1.92 -2.49 -1.86

14
C=C(C)N(Cl)C(=O)O conformer 4, 7.49 kJ/mol
C -1.58 -1.30 -0.34
C -0.65 -0.38 -0.09
C -1.04 1.00 0.34
N 0.74 -0.69 -0.23
Cl 1.13 -2.26 -0.71
C 1.86 0.09 -0.04
O 2.99 -0.30 -0.18
O 1.57 1.36 0.33
H -1.36 -2.31 -0.65
H -2.62 -1.02 -0.22
H -0.70 1.76 -0.36
H -0.64 1.25 1.32
H -2.13 1.03 0.39
H 2.44 1.77 0.43

C=C(C)N(F)C(=O)O

| conformer | shape | energy above the lowest (kJ/mol) |
| --- | --- | --- |
| 1 | C1-C2-N4-F5 -2°; C2-N4-C6-O7 28°; N4-C6-O8-H14 -176° | 0.00 |
| 2 | C1-C2-N4-F5 -3°; C2-N4-C6-O7 37°; N4-C6-O8-H14 6° | 2.92 |
| 3 | C1-C2-N4-F5 146°; C2-N4-C6-O7 -31°; N4-C6-O8-H14 176° | 3.69 |
| 4 | C1-C2-N4-F5 7°; C2-N4-C6-O7 146°; N4-C6-O8-H14 -175° | 7.23 |

14
C=C(C)N(F)C(=O)O conformer 1, 0.00 kJ/mol
C 1.81 -0.36 -0.82
C 0.58 -0.43 -0.29
C -0.42 -1.49 -0.64
N 0.19 0.46 0.74
F 1.22 1.30 1.12
C -1.05 1.10 0.79
O -2.05 0.64 0.31
O -0.99 2.23 1.50
H 2.10 -1.11 -1.54
H 2.52 0.39 -0.53
H -1.26 -1.08 -1.19
H 0.08 -2.25 -1.23
H -0.82 -1.95 0.27
H -1.90 2.55 1.53

14
C=C(C)N(F)C(=O)O conformer 2, 2.92 kJ/mol
C -0.73 -1.73 0.09
C -0.49 -0.45 -0.18
C -0.95 0.25 -1.42
N 0.12 0.41 0.78
F 0.33 -0.29 1.99
C 1.27 1.17 0.46
O 1.41 1.67 -0.62
O 2.11 1.36 1.48
H -1.27 -2.32 -0.64
H -0.42 -2.20 1.01
H -1.60 -0.42 -1.97
H -1.50 1.16 -1.17
H -0.11 0.54 -2.05
H 1.82 0.86 2.24

14
C=C(C)N(F)C(=O)O conformer 3, 3.69 kJ/mol
C 1.67 0.18 0.13
C 0.39 0.55 0.16
C -0.08 1.91 0.57
N -0.67 -0.29 -0.29
F -1.82 -0.09 0.48
C -0.55 -1.61 -0.69
O 0.44 -2.05 -1.22
O -1.68 -2.30 -0.50
H 2.41 0.91 0.41
H 1.99 -0.80 -0.19
H -0.69 1.87 1.47
H 0.78 2.54 0.76
H -0.69 2.35 -0.22
H -1.50 -3.17 -0.88

14
C=C(C)N(F)C(=O)O conformer 4, 7.23 kJ/mol
C -0.29 -1.53 -1.24
C -0.33 -0.41 -0.51
C -1.54 0.07 0.22
N 0.79 0.47 -0.49
F 1.75 0.08 -1.41
C 1.46 0.92 0.65
O 2.63 1.14 0.71
O 0.59 1.14 1.64
H 0.58 -1.84 -1.79
H -1.19 -2.13 -1.31
H -1.71 1.13 0.03
H -2.40 -0.49 -0.14
H -1.46 -0.07 1.29
H 1.11 1.52 2.36

C=C(C)N(S)C(=O)O

| conformer | shape | energy above the lowest (kJ/mol) |
| --- | --- | --- |
| 1 | C1-C2-N4-S5 82°; C2-N4-S5-H14 88°; C2-N4-C6-O7 6°; N4-C6-O8-H15 -178° | 0.00 |
| 2 | C1-C2-N4-S5 -109°; C2-N4-S5-H14 87°; C2-N4-C6-O7 -174°; N4-C6-O8-H15 179° | 0.69 |
| 3 | C1-C2-N4-S5 33°; C2-N4-S5-H14 -88°; C2-N4-C6-O7 3°; N4-C6-O8-H15 -1° | 4.02 |
| 4 | C1-C2-N4-S5 0°; C2-N4-S5-H14 178°; C2-N4-C6-O7 -179°; N4-C6-O8-H15 -180° | 15.31 |
| 5 | C1-C2-N4-S5 -180°; C2-N4-S5-H14 179°; C2-N4-C6-O7 0°; N4-C6-O8-H15 180° | 25.95 |

15
C=C(C)N(S)C(=O)O conformer 1, 0.00 kJ/mol
C -0.23 0.67 -1.93
C -0.08 -0.07 -0.83
C 0.41 -1.48 -0.79
N -0.44 0.49 0.45
S -2.06 0.47 0.92
C 0.60 0.82 1.30
O 1.76 0.76 0.98
O 0.17 1.21 2.51
H -0.59 1.69 -1.86
H -0.01 0.26 -2.90
H 0.63 -1.84 -1.80
H 1.31 -1.55 -0.19
H -0.35 -2.13 -0.35
H -2.09 -0.74 1.51
H 0.98 1.43 2.99

15
C=C(C)N(S)C(=O)O conformer 2, 0.69 kJ/mol
C -0.09 1.01 -1.40
C -0.19 -0.08 -0.65
C -1.11 -1.23 -0.91
N 0.63 -0.21 0.53
S 1.88 -1.35 0.49
C 0.45 0.53 1.67
O 1.17 0.53 2.63
O -0.68 1.27 1.59
H -0.71 1.13 -2.28
H 0.59 1.80 -1.14
H -0.55 -2.16 -0.96
H -1.83 -1.32 -0.10
H -1.65 -1.09 -1.84
H 2.83 -0.57 -0.06
H -0.73 1.74 2.43

15
C=C(C)N(S)C(=O)O conformer 3, 4.02 kJ/mol
C 0.70 1.10 1.42
C 0.53 0.11 0.54
C 1.35 -1.15 0.57
N -0.38 0.26 -0.56
S -0.61 1.79 -1.25
C -1.20 -0.82 -0.93
O -1.20 -1.86 -0.33
O -1.98 -0.61 -1.99
H 0.12 2.01 1.38
H 1.44 1.00 2.20
H 2.22 -0.98 1.20
H 0.78 -1.98 0.95
H 1.68 -1.41 -0.43
H -1.60 2.25 -0.46
H -1.85 0.29 -2.32

15
C=C(C)N(S)C(=O)O conformer 4, 15.31 kJ/mol
C -1.44 -0.54 -1.43
C -0.72 -0.08 -0.40
C -1.39 0.73 0.68
N 0.67 -0.36 -0.32
S 1.32 -1.29 -1.64
C 1.58 0.02 0.63
O 2.76 -0.26 0.59
O 1.06 0.73 1.65
H -2.49 -0.31 -1.46
H -1.03 -1.12 -2.23
H -1.30 0.26 1.65
H -2.44 0.82 0.42
H -0.96 1.73 0.76
H 2.56 -1.23 -1.13
H 1.82 0.91 2.22

C=CCN(C(=O)O)N(C)C

| conformer | shape | energy above the lowest (kJ/mol) |
| --- | --- | --- |
| 1 | C1-C2-C3-N4 -126°; C2-C3-N4-C5 -73°; C3-N4-C5-O6 -6°; N4-C5-O7-H16 -2°; C3-N4-N8-C9 -57° | 0.00 |
| 2 | C1-C2-C3-N4 116°; C2-C3-N4-C5 92°; C3-N4-C5-O6 -176°; N4-C5-O7-H16 179°; C3-N4-N8-C9 110° | 2.46 |
| 3 | C1-C2-C3-N4 11°; C2-C3-N4-C5 -89°; C3-N4-C5-O6 4°; N4-C5-O7-H16 0°; C3-N4-N8-C9 -62° | 2.67 |
| 4 | C1-C2-C3-N4 108°; C2-C3-N4-C5 -81°; C3-N4-C5-O6 -2°; N4-C5-O7-H16 -1°; C3-N4-N8-C9 -59° | 4.24 |
| 5 | C1-C2-C3-N4 115°; C2-C3-N4-C5 -101°; C3-N4-C5-O6 -2°; N4-C5-O7-H16 180°; C3-N4-N8-C9 116° | 7.81 |

C=CCN(C(=O)O)c1ccc(C)cc1

| conformer | shape | energy above the lowest (kJ/mol) |
| --- | --- | --- |
| 1 | C1-C2-C3-N4 -116°; C2-C3-N4-C5 -88°; C3-N4-C5-O6 -4°; N4-C5-O7-H20 179°; C3-N4-C8-C9 -103° | 0.00 |
| 2 | C1-C2-C3-N4 -1°; C2-C3-N4-C5 -81°; C3-N4-C5-O6 -5°; N4-C5-O7-H20 -179°; C3-N4-C8-C9 133° | 0.41 |
| 3 | C1-C2-C3-N4 -129°; C2-C3-N4-C5 -79°; C3-N4-C5-O6 177°; N4-C5-O7-H20 -180°; C3-N4-C8-C9 141° | 2.43 |
| 4 | C1-C2-C3-N4 -130°; C2-C3-N4-C5 -80°; C3-N4-C5-O6 177°; N4-C5-O7-H20 -180°; C3-N4-C8-C9 141° | 2.58 |
| 5 | C1-C2-C3-N4 126°; C2-C3-N4-C5 -77°; C3-N4-C5-O6 173°; N4-C5-O7-H20 179°; C3-N4-C8-C9 -31° | 5.49 |